Electron affinities of radicals (calculated, isolated molecules, 298.15 K, machine-learned potential, ±0.02 eV)

radical	anion	electron affinity (eV)
[C]#CCCC(CN)CO	[C-]#CCCC(CN)CO	3.152
C#CCCC(C[NH])CO	C#CCCC(C[NH-])CO	1.618
C#CCCC(CN)C[O]	C#CCCC(CN)C[O-]	2.254
C=C(C)C(C)C[O]	C=C(C)C(C)C[O-]	2.057
C=C(C)CCC[O]	C=C(C)CCC[O-]	1.951
C=CC(C)C[O]	C=CC(C)C[O-]	1.974